Computed reaction enthalpies from bond strengths (isolated molecules, 298.15 K, bond dissociation enthalpies in kcal/mol, from a machine-learned potential, ±0.6 kcal/mol):

CC=CC(=O)CCCO + ammonia, N → hydroxylamine, NO + CC=CC(=O)CCC; broken O-C in CC=CC(=O)CCCO 95.5, N-H in ammonia, N 107.2; formed O-N in hydroxylamine, NO 63.6, C-H in CC=CC(=O)CCC 101.4; ΔH 202.7 - 165.0 = 37.7 kcal/mol

CC(=O)CNC(=O)c1cccc(S(C)(=O)=O)c1 + chloromethane, CCl → acetone, CC(C)=O + CS(=O)(=O)c1cccc(C(=O)NCCl)c1; broken C-C in CC(=O)CNC(=O)c1cccc(S(C)(=O)=O)c1 78.0, C-Cl in chloromethane, CCl 83.6; formed C-C in acetone, CC(C)=O 84.2, C-Cl in CS(=O)(=O)c1cccc(C(=O)NCCl)c1 77.2; ΔH 161.6 - 161.4 = 0.2 kcal/mol